Distorted molecules: calculated positions (Å) and forces (kcal/mol/Å, ±0.2); atoms in the order of the SMILES, hydrogens last

**COC(=O)[C@H]1C(=O)NC(=O)[C@H]1c1ccco1**

Energy above the relaxed shape: 43.9 kcal/mol

atom x y z Fx Fy Fz
C1 -1.589 -1.082 -2.372 -74.2 15.6 9.4
O2 -0.852 -1.434 -1.275 12.4 -32.8 47.9
C3 0.292 -0.851 -1.113 63.1 77.8 -84.4
O4 0.790 0.002 -1.954 -46.1 -74.9 79.5
C5 0.992 -1.269 0.127 56.7 32.3 34.3
C6 2.567 -1.210 -0.101 -2.0 -90.7 -61.2
O7 3.230 -2.083 -0.677 -30.9 32.9 23.6
N8 3.056 -0.080 0.364 -20.6 85.9 70.8
C9 2.108 0.639 1.193 33.3 87.9 -22.0
O10 2.241 1.801 1.634 8.6 -78.7 -23.8
C11 0.869 -0.124 1.255 -69.2 -39.4 2.1
C12 -0.453 0.683 1.117 67.8 -158.6 86.1
C13 -0.746 1.729 0.499 -58.1 144.7 -74.2
C14 -2.162 1.911 0.695 -47.1 -34.6 35.9
C15 -2.659 0.851 1.486 133.0 50.7 -67.4
O16 -1.538 0.061 1.712 7.1 1.3 4.0
H17 -1.028 -1.201 -3.233 19.9 -5.9 -42.2
H18 -2.516 -1.724 -2.340 25.7 17.1 -5.6
H19 -1.858 -0.031 -2.230 -4.7 -2.0 -10.8
H20 0.748 -2.254 0.493 -8.3 -2.0 -2.3
H21 3.975 0.334 0.284 0.5 -15.0 -7.0
H22 0.855 -0.626 2.249 -2.7 5.2 -13.9
H23 -0.152 2.457 -0.060 0.0 -16.1 9.1
H24 -2.786 2.712 0.392 -3.2 14.3 -10.2
H25 -3.498 0.453 1.880 -60.9 -14.9 22.1

**CC(C)[C@H](O)/C=C/C(=O)C(N)=O**

Energy above the relaxed shape: 98.4 kcal/mol

atom x y z Fx Fy Fz
C1 -1.252 -3.037 1.631 75.6 46.7 -69.5
C2 -1.138 -1.507 1.166 18.3 -59.9 -31.6
C3 -2.131 -1.146 0.014 39.3 -35.9 22.9
C4 0.362 -1.252 0.783 -66.0 87.5 0.8
O5 1.087 -1.589 1.879 82.4 -2.3 25.5
C6 0.503 0.293 0.477 -90.2 -100.1 249.2
C7 0.864 0.667 -0.600 70.6 221.9 -138.9
C8 1.107 2.317 -0.831 -63.3 -101.8 77.8
O9 0.781 3.039 0.107 27.5 -2.9 -55.9
C10 1.524 2.567 -2.241 -31.4 355.5 249.4
N11 1.771 4.104 -2.272 -4.9 -102.5 -13.9
O12 1.742 1.883 -3.039 59.5 -226.2 -249.9
H13 -2.211 -3.163 1.856 -91.7 -17.4 36.6
H14 -1.115 -3.674 0.707 12.4 9.0 27.8
H15 -0.558 -3.165 2.461 -4.1 -13.1 -7.7
H16 -1.419 -0.950 2.029 4.8 19.1 15.6
H17 -1.998 -0.106 -0.107 -15.5 30.4 -4.8
H18 -1.733 -1.582 -0.937 -22.5 -3.4 16.3
H19 -3.121 -1.466 0.393 8.6 7.6 -23.4
H20 0.683 -1.674 -0.137 1.1 -29.4 -17.4
H21 2.052 -1.320 1.738 -48.5 -14.1 7.6
H22 0.185 1.005 1.290 15.0 -18.0 -16.1
H23 1.043 0.125 -1.383 29.1 -73.6 -99.8
H24 2.019 4.497 -3.140 3.8 12.0 -17.9
H25 1.484 4.672 -1.523 -9.6 10.8 17.2

**CC(=O)O[C@H]1C[C@@H]1/C=C\c1ccc(C#N)cc1**

Energy above the relaxed shape: 12.5 kcal/mol

atom x y z Fx Fy Fz
C1 -2.716 -1.364 2.742 0.6 0.6 0.0
C2 -2.265 -0.196 1.919 -1.7 -1.5 -1.1
O3 -2.573 0.017 0.776 -0.1 -0.6 -0.2
O4 -1.434 0.602 2.623 0.7 6.1 -2.1
C5 -0.941 1.720 1.914 -61.9 52.6 -26.2
C6 0.354 2.243 2.407 -2.3 1.5 0.1
C7 0.286 1.527 1.068 -2.9 1.1 -1.6
C8 0.450 2.311 -0.167 0.7 0.8 -0.1
C9 0.788 1.837 -1.375 0.0 -0.6 0.1
C10 0.975 0.421 -1.727 -0.1 -0.2 0.2
C11 2.047 0.044 -2.543 0.3 -0.1 -0.3
C12 2.251 -1.283 -2.885 -0.3 0.0 0.3
C13 1.365 -2.258 -2.422 -0.3 0.2 0.1
C14 1.569 -3.634 -2.768 0.2 -0.4 -0.3
N15 1.737 -4.747 -3.045 -0.1 0.2 0.1
C16 0.272 -1.893 -1.633 0.9 0.1 -0.5
C17 0.081 -0.563 -1.292 -0.7 0.7 0.5
H18 -3.559 -1.841 2.257 -0.2 -0.1 -0.1
H19 -2.976 -1.044 3.747 -0.1 -0.1 0.1
H20 -1.894 -2.075 2.820 0.0 0.0 0.2
H21 -1.865 2.524 1.495 67.8 -59.1 30.7
H22 0.814 1.711 3.225 -0.1 -0.1 0.5
H23 0.505 3.312 2.396 0.2 -0.1 -0.2
H24 0.671 0.517 1.061 -0.4 -0.2 -0.2
H25 0.328 3.384 -0.066 -0.1 -0.3 0.2
H26 0.962 2.552 -2.170 -0.1 0.2 -0.2
H27 2.732 0.800 -2.903 -0.1 -0.1 0.1
H28 3.087 -1.570 -3.505 0.1 -0.1 -0.1
H29 -0.425 -2.648 -1.302 -0.4 -0.3 0.1
H30 -0.787 -0.277 -0.712 0.3 -0.1 -0.3

**C=C[C@H](S/C=C\F)c1ccc(C#N)cc1**

Energy above the relaxed shape: 17.8 kcal/mol

atom x y z Fx Fy Fz
C1 2.595 -1.469 -0.889 -20.0 51.6 -10.8
C2 1.618 -0.532 -0.888 59.8 42.5 -38.0
C3 0.273 -0.663 -0.378 -24.8 -54.5 32.0
S4 -0.994 -0.619 -1.667 -5.1 4.8 -11.4
C5 -0.442 -1.924 -2.688 -23.5 -2.8 -1.6
C6 -1.270 -2.598 -3.487 78.3 -48.7 -28.7
F7 -2.515 -2.350 -3.617 -64.3 16.2 -1.2
C8 -0.121 0.365 0.638 4.5 16.8 -3.5
C9 -0.365 -0.001 1.957 0.2 37.0 -3.4
C10 -0.663 0.989 2.914 4.9 -25.1 11.4
C11 -0.728 2.327 2.597 13.6 -38.6 -103.4
C12 -1.054 3.280 3.509 -7.4 32.6 31.2
N13 -1.303 4.101 4.274 -6.6 17.6 16.9
C14 -0.545 2.682 1.200 11.6 -48.3 21.7
C15 -0.201 1.723 0.234 -21.3 -18.0 90.5
H16 3.583 -1.268 -1.275 -1.9 0.6 -1.2
H17 2.385 -2.402 -0.492 -4.3 -40.4 17.3
H18 1.832 0.489 -1.368 -3.7 -35.1 17.2
H19 0.197 -1.684 0.104 -0.9 22.2 -8.1
H20 0.579 -2.211 -2.683 17.1 -1.6 1.4
H21 -0.924 -3.447 -4.188 -9.6 34.8 30.4
H22 -0.276 -1.017 2.241 -0.9 -17.2 6.5
H23 -0.819 0.707 3.953 0.0 -1.8 -4.8
H24 -0.620 3.675 0.907 -4.3 38.9 -7.6
H25 -0.067 1.977 -0.747 8.3 16.5 -52.7

**C[Si](C)(C)/C=C\c1cccc(C(F)F)c1**

Energy above the relaxed shape: 37.2 kcal/mol

atom x y z Fx Fy Fz
C1 -0.107 -2.030 -0.322 76.1 -5.5 1.2
Si2 -1.242 -1.447 0.990 43.5 42.5 33.8
C3 -0.224 -1.132 2.624 -51.0 -50.8 -22.9
C4 -2.539 -2.632 1.288 7.2 -51.7 66.4
C5 -2.121 0.127 0.584 -2.2 83.1 -65.6
C6 -1.828 1.207 -0.331 12.8 -65.1 66.5
C7 -0.462 1.419 -0.871 4.7 13.7 -27.5
C8 -0.388 1.871 -2.244 27.1 -21.8 38.6
C9 0.867 2.025 -2.832 -20.0 10.2 13.4
C10 2.002 1.870 -2.079 -2.0 -7.3 -13.2
C11 1.910 1.475 -0.763 58.5 10.6 28.3
C12 3.136 1.349 0.097 51.5 -40.3 -71.1
F13 3.229 2.253 1.048 -6.7 7.2 26.1
F14 3.159 0.054 0.607 -5.5 17.9 15.1
C15 0.767 1.259 -0.097 -104.0 23.3 -113.7
H16 -0.548 -1.960 -1.296 -7.6 -5.2 -14.5
H17 0.280 -3.099 -0.132 -17.4 34.5 -7.2
H18 0.875 -1.375 -0.397 -44.8 -28.1 7.0
H19 0.633 -0.587 2.521 52.5 33.5 -15.9
H20 -0.792 -0.643 3.387 -14.1 1.2 11.8
H21 0.084 -2.129 2.955 -1.8 1.8 6.8
H22 -2.065 -3.639 1.561 -13.4 29.6 -4.4
H23 -3.095 -2.833 0.435 -30.6 -4.3 -35.7
H24 -3.189 -2.344 2.151 8.0 -5.2 -18.2
H25 -3.132 0.243 0.979 0.5 -6.5 0.3
H26 -2.570 1.974 -0.562 2.1 -7.2 2.1
H27 -1.249 2.005 -2.862 -14.6 1.3 1.6
H28 0.971 2.385 -3.828 -2.6 0.3 -16.1
H29 2.914 2.009 -2.614 18.3 1.5 7.2
H30 4.094 1.369 -0.521 -26.7 8.1 15.7
H31 0.632 1.013 0.860 2.2 -21.5 83.7

**CC(C)c1nccc(-c2ccccc2)n1**

Energy above the relaxed shape: 22.7 kcal/mol

atom x y z Fx Fy Fz
C1 0.402 -3.222 2.036 0.6 -0.5 -0.5
C2 0.721 -1.731 2.125 9.7 -5.6 -7.1
C3 1.987 -1.493 2.943 0.5 0.0 0.1
C4 0.871 -1.148 0.745 6.6 20.9 -50.9
N5 1.874 -1.576 -0.160 -42.0 -115.7 302.5
C6 1.970 -1.121 -1.235 25.4 86.8 -218.3
C7 1.128 -0.128 -1.709 -26.0 28.2 -10.0
C8 0.139 0.331 -0.843 13.4 1.4 -26.5
C9 -0.824 1.387 -1.225 0.6 -0.2 0.5
C10 -0.537 2.293 -2.248 -0.6 0.8 -0.2
C11 -1.456 3.275 -2.596 0.3 -0.2 0.0
C12 -2.672 3.361 -1.928 -1.1 -0.4 0.6
C13 -2.964 2.462 -0.906 0.5 0.6 -0.8
C14 -2.043 1.485 -0.553 -0.4 -0.3 0.3
N15 0.011 -0.192 0.385 9.1 -21.5 24.8
H16 0.277 -3.640 3.034 0.1 0.1 0.0
H17 -0.514 -3.397 1.473 -0.1 0.1 0.0
H18 1.215 -3.749 1.538 0.0 -0.2 0.0
H19 -0.115 -1.210 2.590 0.3 1.3 -2.8
H20 1.868 -1.899 3.948 0.0 -0.1 -0.5
H21 2.836 -1.985 2.469 0.4 0.0 0.1
H22 2.208 -0.430 3.028 0.1 -0.1 -0.1
H23 2.758 -1.523 -1.859 3.7 2.9 -11.3
H24 1.231 0.250 -2.714 -1.4 1.2 -0.3
H25 0.413 2.251 -2.762 0.0 -0.1 0.3
H26 -1.220 3.977 -3.383 0.1 0.1 -0.1
H27 -3.387 4.124 -2.199 0.0 0.1 -0.1
H28 -3.908 2.524 -0.384 -0.2 0.0 0.1
H29 -2.254 0.786 0.244 0.2 0.4 -0.1

**CSC1=C[C@H](C#N)C1**

Energy above the relaxed shape: 40.8 kcal/mol

atom x y z Fx Fy Fz
C1 -0.498 -2.474 -1.144 -104.9 -18.5 17.0
S2 -1.582 -1.019 -1.007 23.2 3.3 2.7
C3 -0.407 0.075 -0.304 -245.4 1.0 -52.4
C4 0.745 0.099 0.087 238.9 -123.3 37.3
C5 0.786 1.415 0.610 21.1 98.0 -64.8
C6 1.131 1.664 1.931 -24.0 -27.7 -107.2
N7 1.273 1.897 2.999 28.9 35.7 168.6
C8 -0.760 1.465 0.207 47.5 30.0 -92.8
H9 -0.236 -2.796 -0.171 9.0 -9.2 19.9
H10 -1.188 -3.213 -1.624 20.7 8.1 9.7
H11 0.281 -2.274 -1.737 67.7 15.3 -49.7
H12 1.512 -0.768 0.058 -23.1 42.3 2.2
H13 1.432 2.163 -0.047 -29.0 -31.2 26.2
H14 -0.962 2.188 -0.690 6.8 -24.0 41.6
H15 -1.413 1.632 0.979 -37.4 0.3 41.7